**Enthalpies of isomers, computed (isolated molecules, 298.15 K)**

C14H15N5O (±0.04 eV)

| isomer | enthalpy above the lowest of these (eV) |
| --- | --- |
| O=C(Nc1ccccc1)N[C@@H]1CCCc2ncnnc21 | 0.000 |
| CC(=O)N[C@@H]1C[C@H](/N=N/c2ccccc2)c2[nH]cnc21 | 0.900 |
| COc1cc2cccnc2cc1C(C)(C)c1nn[nH]n1 | 1.198 |
| CCc1cc(/N=C/c2ccnc(N)c2)cnc1/C=N/O | 1.613 |
| N#Cc1nc(C[C@@H](Nc2ccccc2)N2CCC2)no1 | 2.744 |

C9H9N (±0.009 eV)

| isomer | enthalpy above the lowest of these (eV) |
| --- | --- |
| C#CC/C=C/C=N/C#CC | 0.000 |
| C#CC/C=C/C=N\C#CC | 0.029 |
| C#CC/C=C\C=N\C#CC | 0.109 |
| C#CC/C=C\C=N/C#CC | 0.149 |

C7H13ClF2 (±0.02 eV)

| isomer | enthalpy above the lowest of these (eV) |
| --- | --- |
| CC(C)[C@@H](Cl)CCC(F)F | 0.000 |
| CC(C)(C)C[C@@H](Cl)C(F)F | 0.124 |